# Calculated electron affinities of radicals (isolated molecules, 298.15 K, ±0.02 eV)

| radical | anion | electron affinity (eV) |
| --- | --- | --- |
| CC([NH])(C#N)CCN | CC([NH-])(C#N)CCN | 1.912 |
| CC(N)(C#N)CC[NH] | CC(N)(C#N)CC[NH-] | 1.446 |
| COC(=O)[CH]S(N)(=O)=O | COC(=O)[CH-]S(N)(=O)=O | 3.102 |
| COC(=O)CS([NH])(=O)=O | COC(=O)CS([NH-])(=O)=O | 3.510 |
| [CH2]C(=O)Oc1cc(F)[nH]n1 | [CH2-]C(=O)Oc1cc(F)[nH]n1 | 2.216 |
| CC(=O)OC1=N[N]C(F)=C1 | CC(=O)Oc1cc(F)[n-]n1 | 3.335 |
| [CH2]C(=O)Oc1ccc(Cl)[nH]1 | [CH2-]C(=O)Oc1ccc(Cl)[nH]1 | 2.510 |
| CC(=O)OC1=CC=C(Cl)[N]1 | CC(=O)Oc1ccc(Cl)[n-]1 | 2.673 |
| CS(=O)[CH]C(=O)N=[N+]=[N-] | CS(=O)[CH-]C(=O)N=[N+]=[N-] | 3.029 |
| [CH2]C(=O)n1cnc(NN)n1 | [CH2-]C(=O)n1cnc(NN)n1 | 2.589 |
| CC(=O)n1cnc([N]N)n1 | CC(=O)n1cnc([N-]N)n1 | 1.706 |
| CC(=O)n1cnc(N[NH])n1 | CC(=O)n1cnc(N[NH-])n1 | 1.014 |